# Bond dissociation enthalpy by substituent (calculated, gas phase, 298.15 K, ±0.02 eV)

substituent	molecule	product	bond dissociation enthalpy (eV)
2-oxopropyl	CC(=O)CCC(N)CCl	CC(=O)C[CH]C(N)CCl + [H]	4.299
vinyl	C=CCC(N)CCl	C=C[CH]C(N)CCl + [H]	3.746
cyclobutyl	NC(CCl)CC1CCC1	NC([CH]C1CCC1)CCl + [H]	4.299
phenyl	NC(CCl)Cc1ccccc1	NC([CH]c1ccccc1)CCl + [H]	3.948
methoxy	COCC(N)CCl	CO[CH]C(N)CCl + [H]	4.152
hydroxymethyl	NC(CCl)CCO	NC([CH]CO)CCl + [H]	4.394
carbamoyl	NC(=O)CC(N)CCl	NC(=O)[CH]C(N)CCl + [H]	4.188
H	CC(N)CCl	[CH2]C(N)CCl + [H]	4.425
ethyl	CCCC(N)CCl	CC[CH]C(N)CCl + [H]	4.334
methyl	CCC(N)CCl	C[CH]C(N)CCl + [H]	4.318
nitro	NC(CCl)C[N+](=O)[O-]	NC([CH][N+](=O)[O-])CCl + [H]	4.204
isopropyl	CC(C)CC(N)CCl	CC(C)[CH]C(N)CCl + [H]	4.354
aminomethyl	NCCC(N)CCl	NC[CH]C(N)CCl + [H]	4.370

substituent	molecule	product	bond dissociation enthalpy (eV)
aminomethyl	CC(CC#N)CCN	C[CH]CC#N + [CH2]CN	3.911
phenyl	CC(CC#N)Cc1ccccc1	C[CH]CC#N + [CH2]c1ccccc1	3.432
cyclopropyl	CC(CC#N)CC1CC1	C[CH]CC#N + [CH2]C1CC1	3.775
isopropyl	CC(C)CC(C)CC#N	[CH2]C(C)C + C[CH]CC#N	3.881
ethyl	CCCC(C)CC#N	[CH2]CC + C[CH]CC#N	3.877
methoxy	COCC(C)CC#N	[CH2]OC + C[CH]CC#N	3.817
bromo	CC(CBr)CC#N	C[CH]CC#N + [CH2]Br	3.911
nitro	CC(CC#N)C[N+](=O)[O-]	C[CH]CC#N + [CH2][N+](=O)[O-]	3.888
methylthio	CSCC(C)CC#N	[CH2]SC + C[CH]CC#N	3.578
methyl	CCC(C)CC#N	[CH2]C + C[CH]CC#N	3.860
methylsulfonyl	CC(CC#N)CS(C)(=O)=O	C[CH]CC#N + [CH2]S(C)(=O)=O	4.032
trifluoromethyl	CC(CC#N)CC(F)(F)F	C[CH]CC#N + [CH2]C(F)(F)F	3.985
amino	CC(CN)CC#N	C[CH]CC#N + [CH2]N	3.625
hydroxymethyl	CC(CC#N)CCO	C[CH]CC#N + [CH2]CO	3.920
benzyl	CC(CC#N)CCc1ccccc1	C[CH]CC#N + [CH2]Cc1ccccc1	3.925
methoxycarbonyl	COC(=O)CC(C)CC#N	[CH2]C(=O)OC + C[CH]CC#N	3.781
chloro	CC(CCl)CC#N	C[CH]CC#N + [CH2]Cl	3.861
carboxy	CC(CC#N)CC(=O)O	C[CH]CC#N + [CH2]C(=O)O	3.772
cyano	CC(CC#N)CC#N	C[CH]CC#N + [CH2]C#N	3.611
vinyl	C=CCC(C)CC#N	[CH2]C=C + C[CH]CC#N	3.293
ethynyl	C#CCC(C)CC#N	C#C[CH2] + C[CH]CC#N	3.448
formyl	CC(CC#N)CC=O	C[CH]CC#N + [CH2]C=O	3.631
dimethylamino	CC(CC#N)CN(C)C	C[CH]CC#N + [CH2]N(C)C	3.579
tert-butyl	CC(CC#N)CC(C)(C)C	C[CH]CC#N + [CH2]C(C)(C)C	3.800
H	CC(C)CC#N	[CH3] + C[CH]CC#N	3.912
mercapto	CC(CS)CC#N	C[CH]CC#N + [CH2]S	3.645
acetoxy	CC(=O)OCC(C)CC#N	[CH2]OC(C)=O + C[CH]CC#N	3.896
hydroxy	CC(CO)CC#N	C[CH]CC#N + [CH2]O	3.808
acetamido	CC(=O)NCC(C)CC#N	[CH2]NC(C)=O + C[CH]CC#N	3.682
acetyl	CC(=O)CC(C)CC#N	[CH2]C(C)=O + C[CH]CC#N	3.709
fluoro	CC(CF)CC#N	C[CH]CC#N + [CH2]F	4.000
carbamoyl	CC(CC#N)CC(N)=O	C[CH]CC#N + [CH2]C(N)=O	3.823

substituent	molecule	product	bond dissociation enthalpy (eV)
4-methoxyphenyl	COc1ccc(CC(=O)NCB(O)O)cc1	COc1ccc(CC([NH])=O)cc1 + [CH2]B(O)O	4.147
4-cyanophenyl	N#Cc1ccc(CC(=O)NCB(O)O)cc1	N#Cc1ccc(CC([NH])=O)cc1 + [CH2]B(O)O	4.118
methylthio	CSCC(=O)NCB(O)O	CSCC([NH])=O + [CH2]B(O)O	4.155
oxiranyl	O=C(CC1CO1)NCB(O)O	[NH]C(=O)CC1CO1 + [CH2]B(O)O	4.081
4-fluorophenyl	O=C(Cc1ccc(F)cc1)NCB(O)O	[NH]C(=O)Cc1ccc(F)cc1 + [CH2]B(O)O	4.071
acetoxy	CC(=O)OCC(=O)NCB(O)O	CC(=O)OCC([NH])=O + [CH2]B(O)O	4.109
H	CC(=O)NCB(O)O	CC([NH])=O + [CH2]B(O)O	4.072
propargyl	C#CCCC(=O)NCB(O)O	C#CCCC([NH])=O + [CH2]B(O)O	4.087